**Computed bonds broken and formed (isolated molecules, 298.15 K, bond dissociation enthalpies in kJ/mol, from a machine-learned potential, ±2 kJ/mol)**

O=COC[SiH3] + O -> OOC[SiH3] + C=O
Broken: O-C in O=COC[SiH3] 387.1, O-H in O 496.4
Formed: O-O in OOC[SiH3] 156.6, C-H in C=O 368.5
ΔH = 883.5 - 525.1 = 358.4 kJ/mol

C#CCCC(=NCF)OC + Cl -> C#CCCC(=NCF)OCCl + [H][H]
Broken: C-H in C#CCCC(=NCF)OC 416.1, Cl-H in Cl 431.1
Formed: C-Cl in C#CCCC(=NCF)OCCl 346.7, H-H in [H][H] 435.4
ΔH = 847.2 - 782.1 = 65.1 kJ/mol

N#Cc1nc2ccc(O)cc2[nH]1 + Br -> Oc1ccc2nc(Br)[nH]c2c1 + C#N
Broken: C-C in N#Cc1nc2ccc(O)cc2[nH]1 557.4, Br-H in Br 364.7
Formed: C-Br in Oc1ccc2nc(Br)[nH]c2c1 349.4, C-H in C#N 528.3
ΔH = 922.1 - 877.7 = 44.4 kJ/mol

c1ccc(C2CO2)cc1 + CCl -> C + Clc1ccccc1C1CO1
Broken: H-C in c1ccc(C2CO2)cc1 475.8, C-Cl in CCl 349.7
Formed: H-C in C 438.0, C-Cl in Clc1ccccc1C1CO1 409.0
ΔH = 825.5 - 847.0 = -21.5 kJ/mol